Conformers (computed, gas phase, atoms numbered as in the SMILES, hydrogens last, ±0.1 kcal/mol):

**NS(=O)(=O)C[C@@H](c1cccc2ccccc12)C1CCCCC1**

conformer: shape | energy above the lowest (kcal/mol)
1: H23-N1-S2-O3 -50°; N1-S2-C5-C6 -70°; S2-C5-C6-C7 71°; C5-C6-C7-C8 64°; C5-C6-C17-C18 57°; C6 on C17 equatorial | 0.00
2: H23-N1-S2-O3 13°; N1-S2-C5-C6 49°; S2-C5-C6-C7 57°; C5-C6-C7-C8 62°; C5-C6-C17-C18 56°; C6 on C17 equatorial | 1.94
3: H23-N1-S2-O3 -4°; N1-S2-C5-C6 83°; S2-C5-C6-C7 167°; C5-C6-C7-C8 48°; C5-C6-C17-C18 -60°; C6 on C17 equatorial | 2.47
4: H23-N1-S2-O3 1°; N1-S2-C5-C6 -52°; S2-C5-C6-C7 170°; C5-C6-C7-C8 50°; C5-C6-C17-C18 -56°; C6 on C17 equatorial | 2.63
5: H23-N1-S2-O3 128°; N1-S2-C5-C6 -174°; S2-C5-C6-C7 -68°; C5-C6-C7-C8 98°; C5-C6-C17-C18 48°; C6 on C17 equatorial | 3.30

**CC(=O)Cc1ccc([S@@](C)=O)o1**

1: C1-C2-C4-C5 43°; C2-C4-C5-C6 94°; C7-C8-S9-C10 135° | 0.00
2: C1-C2-C4-C5 54°; C2-C4-C5-C6 94°; C7-C8-S9-C10 135° | 0.05
3: C1-C2-C4-C5 -42°; C2-C4-C5-C6 114°; C7-C8-S9-C10 -121° | 0.22
4: C1-C2-C4-C5 -40°; C2-C4-C5-C6 -91°; C7-C8-S9-C10 -116° | 0.43

**Cc1snnc1O**

conformer: shape; energy above the lowest (kcal/mol)
1: N5-C6-O7-H11 0°; 0.00
2: N5-C6-O7-H11 179°; 4.09

11
Cc1snnc1O conformer 1, 0.00 kcal/mol
C -0.2000 -1.6246 -0.2353
C -0.3759 -0.1440 -0.2927
S -1.5617 0.7045 -1.1555
N -1.0208 2.2081 -0.6677
N 0.0063 2.1001 0.1114
C 0.3793 0.8158 0.3324
O 1.4358 0.5512 1.1269
H -1.0824 -2.1129 0.1744
H -0.0110 -2.0390 -1.2239
H 0.6491 -1.8573 0.4028
H 1.7813 1.3979 1.4273

11
Cc1snnc1O conformer 2, 4.09 kcal/mol
C 1.3128 -0.6550 0.3059
C -0.1129 -0.2159 0.3856
S -1.2306 -0.6249 1.5883
N -2.4719 0.2590 0.8928
N -2.0847 0.8415 -0.1925
C -0.7867 0.5956 -0.4949
O -0.3055 1.1679 -1.6190
H 1.5805 -1.2913 1.1448
H 1.4935 -1.2205 -0.6090
H 1.9843 0.2044 0.3161
H 0.6213 0.9391 -1.7180

**C=C(C)CC(=O)C(=O)Cc1ccccc1**

conformer: shape | energy above the lowest (kcal/mol)
1: C1-C2-C4-C5 110°; C2-C4-C5-O6 108°; C4-C5-C7-O8 -34°; C5-C7-C9-C10 -65°; C7-C9-C10-C11 110° | 0.00
2: C1-C2-C4-C5 49°; C2-C4-C5-O6 -116°; C4-C5-C7-O8 24°; C5-C7-C9-C10 72°; C7-C9-C10-C11 77° | 0.80
3: C1-C2-C4-C5 -42°; C2-C4-C5-O6 117°; C4-C5-C7-O8 -23°; C5-C7-C9-C10 -71°; C7-C9-C10-C11 102° | 0.80
4: C1-C2-C4-C5 112°; C2-C4-C5-O6 -9°; C4-C5-C7-O8 19°; C5-C7-C9-C10 74°; C7-C9-C10-C11 81° | 1.65

**CC(=O)N[C@@H](O)C(=O)Cc1ccc(C#N)cc1**

1: C1-C2-N4-C5 177°; C2-N4-C5-O6 59°; N4-C5-O6-H23 -59°; N4-C5-C7-O8 12°; C5-C7-C9-C10 -63°; hydrogen bond O6-H···O3 2.05 Å | 0.00
2: C1-C2-N4-C5 -167°; C2-N4-C5-O6 138°; N4-C5-O6-H23 114°; N4-C5-C7-O8 -112°; C5-C7-C9-C10 84°; hydrogen bond O6-H···O8 1.98 Å | 0.65
3: C1-C2-N4-C5 177°; C2-N4-C5-O6 59°; N4-C5-O6-H23 -59°; N4-C5-C7-O8 13°; C5-C7-C9-C10 102°; hydrogen bond O6-H···O3 2.06 Å | 0.91
4: C1-C2-N4-C5 -180°; C2-N4-C5-O6 58°; N4-C5-O6-H23 -59°; N4-C5-C7-O8 13°; C5-C7-C9-C10 105°; hydrogen bond O6-H···O3 2.05 Å | 0.91
5: C1-C2-N4-C5 179°; C2-N4-C5-O6 58°; N4-C5-O6-H23 -60°; N4-C5-C7-O8 12°; C5-C7-C9-C10 -171°; hydrogen bond O6-H···O3 2.07 Å | 0.93

**CC(=O)O[C@@H](CO)CCC#N**

1: C1-C2-O4-C5 179°; C2-O4-C5-C6 139°; O4-C5-C6-O7 60°; C5-C6-O7-H18 -59°; O4-C5-C8-C9 62° | 0.00
2: C1-C2-O4-C5 -175°; C2-O4-C5-C6 -59°; O4-C5-C6-O7 95°; C5-C6-O7-H18 -59°; O4-C5-C8-C9 56°; hydrogen bond O7-H···O3 1.88 Å | 0.51
3: C1-C2-O4-C5 174°; C2-O4-C5-C6 70°; O4-C5-C6-O7 -98°; C5-C6-O7-H18 50°; O4-C5-C8-C9 52°; hydrogen bond O7-H···O3 1.93 Å | 0.75
4: C1-C2-O4-C5 177°; C2-O4-C5-C6 69°; O4-C5-C6-O7 -99°; C5-C6-O7-H18 52°; O4-C5-C8-C9 57°; hydrogen bond O7-H···O3 1.94 Å | 1.17
5: C1-C2-O4-C5 -177°; C2-O4-C5-C6 141°; O4-C5-C6-O7 -61°; C5-C6-O7-H18 63°; O4-C5-C8-C9 65° | 1.32